## Computed enthalpies of isomers (isolated molecules, 298.15 K)

### C5H7NO3S (±1.9 kJ/mol)

| isomer | ΔH relative to the lowest isomer listed (kJ/mol) |
| --- | --- |
| O=C(O)[C@@H]1CC(=O)N(S)C1 | 0 |
| CS[C@@H]1NC(=O)[C@H]1C(=O)O | 35 |
| COC(=O)[C@@H]1C(=O)N[C@H]1S | 71 |
| C[S@@](=O)[C@H]1NC(=O)[C@@H]1C=O | 188 |

### C11H15NO (±1 kJ/mol)

| isomer | ΔH relative to the lowest isomer listed (kJ/mol) |
| --- | --- |
| Cc1ccc([C@@H]2N[C@H]2CCO)cc1 | 0 |
| Cc1ccc([C@@H]2N[C@@H]2CCO)cc1 | 3 |

### C10H20O2SSi (±1 kJ/mol)

| isomer | ΔH relative to the lowest isomer listed (kJ/mol) |
| --- | --- |
| C[Si](C)(C)[C@@H]1CCC=C[C@H]1S(C)(=O)=O | 0 |
| C[Si](C)(C)[C@@H]1CCC=C[C@@H]1S(C)(=O)=O | 5 |

### C15H29NO3Si (±4 kJ/mol)

| isomer | ΔH relative to the lowest isomer listed (kJ/mol) |
| --- | --- |
| CC[C@@H]1COC[C@@H]2CCN(C(=O)O[Si](C)(C)C)CC[C@@H]12 | 0 |
| C[Si](C)(COC(=O)C1CCCC1)OCC[C@@H]1CCCN1 | 100 |